Computed effects of one substituent (isolated molecules, 298.15 K, from a machine-learned potential, ±2 kJ/mol)

Bond dissociation enthalpy

substituent: molecule | product | bond dissociation enthalpy (kJ/mol)
methyl: Cc1ccncc1C(F)(F)F | Cc1c[c]ncc1C(F)(F)F + [H] | 450.6
benzyl: FC(F)(F)c1cnccc1Cc1ccccc1 | FC(F)(F)c1cn[c]cc1Cc1ccccc1 + [H] | 450.6
methylthio: CSc1ccncc1C(F)(F)F | CSc1c[c]ncc1C(F)(F)F + [H] | 450.8
aminomethyl: NCc1ccncc1C(F)(F)F | NCc1c[c]ncc1C(F)(F)F + [H] | 450.8
ethyl: CCc1ccncc1C(F)(F)F | CCc1c[c]ncc1C(F)(F)F + [H] | 451.0
H: 3-trifluoromethylpyridine (FC(F)(F)c1cccnc1) | FC(F)(F)c1cc[c]nc1 + [H] | 451.1
hydroxymethyl: OCc1ccncc1C(F)(F)F | OCc1c[c]ncc1C(F)(F)F + [H] | 451.1
cyclopropyl: FC(F)(F)c1cnccc1C1CC1 | FC(F)(F)c1cn[c]cc1C1CC1 + [H] | 451.2
tert-butyl: CC(C)(C)c1ccncc1C(F)(F)F | CC(C)(C)c1c[c]ncc1C(F)(F)F + [H] | 451.3
vinyl: C=Cc1ccncc1C(F)(F)F | C=Cc1c[c]ncc1C(F)(F)F + [H] | 451.4
ethynyl: C#Cc1ccncc1C(F)(F)F | C#Cc1c[c]ncc1C(F)(F)F + [H] | 452.1
chloro: FC(F)(F)c1cnccc1Cl | FC(F)(F)c1cn[c]cc1Cl + [H] | 452.5
acetoxy: CC(=O)Oc1ccncc1C(F)(F)F | CC(=O)Oc1c[c]ncc1C(F)(F)F + [H] | 452.5
fluoro: Fc1ccncc1C(F)(F)F | Fc1c[c]ncc1C(F)(F)F + [H] | 452.8
carbamoyl: NC(=O)c1ccncc1C(F)(F)F | NC(=O)c1c[c]ncc1C(F)(F)F + [H] | 453.2
formyl: O=Cc1ccncc1C(F)(F)F | O=Cc1c[c]ncc1C(F)(F)F + [H] | 453.4
methylsulfonyl: CS(=O)(=O)c1ccncc1C(F)(F)F | CS(=O)(=O)c1c[c]ncc1C(F)(F)F + [H] | 453.6
acetamido: CC(=O)Nc1ccncc1C(F)(F)F | CC(=O)Nc1c[c]ncc1C(F)(F)F + [H] | 453.9
hydroxy: Oc1ccncc1C(F)(F)F | Oc1c[c]ncc1C(F)(F)F + [H] | 454.1
trifluoromethyl: FC(F)(F)c1ccncc1C(F)(F)F | FC(F)(F)c1c[c]ncc1C(F)(F)F + [H] | 454.1

Deprotonation enthalpy

substituent: molecule | product | deprotonation enthalpy (kJ/mol)
hydroxy: NC(CO)C(F)(F)F | [NH-]C(CO)C(F)(F)F | 1550.2
fluoromethyl: NC(CCF)C(F)(F)F | [NH-]C(CCF)C(F)(F)F | 1571.4
2-oxopropyl: CC(=O)CCC(N)C(F)(F)F | CC(=O)CCC([NH-])C(F)(F)F | 1575.7
benzyl: NC(CCc1ccccc1)C(F)(F)F | [NH-]C(CCc1ccccc1)C(F)(F)F | 1579.8
propynyl: CC#CCC(N)C(F)(F)F | CC#CCC([NH-])C(F)(F)F | 1593.3
H: CC(N)C(F)(F)F | CC([NH-])C(F)(F)F | 1606.3

formyl: CC(=O)NC(CC=O)OC(C)=O | [CH2-]C(=O)OC(CC=O)NC(C)=O | 1489.2
difluoromethyl: CC(=O)NC(CC(F)F)OC(C)=O | [CH2-]C(=O)OC(CC(F)F)NC(C)=O | 1496.3
acetyl: CC(=O)CC(NC(C)=O)OC(C)=O | [CH2-]C(=O)OC(CC(C)=O)NC(C)=O | 1496.3
trimethylsilyl: CC(=O)NC(C[Si](C)(C)C)OC(C)=O | [CH2-]C(=O)OC(C[Si](C)(C)C)NC(C)=O | 1502.4
H: CC(=O)NC(C)OC(C)=O | [CH2-]C(=O)OC(C)NC(C)=O | 1508.3
isopropenyl: C=C(C)CC(NC(C)=O)OC(C)=O | C=C(C)CC(NC(C)=O)OC([CH2-])=O | 1509.1